Calculated bond dissociation enthalpy by substituent (isolated molecules, 298.15 K, ±1.9 kJ/mol)

substituent	molecule	product	bond dissociation enthalpy (kJ/mol)
tert-butyl	CC(C)(C)c1cnccc1N	CC(C)(C)c1cnc[c]c1N + [H]	473
dimethylamino	CN(C)c1cnccc1N	CN(C)c1cnc[c]c1N + [H]	473
methylthio	CSc1cnccc1N	CSc1cnc[c]c1N + [H]	474
isopropyl	CC(C)c1cnccc1N	CC(C)c1cnc[c]c1N + [H]	474
mercapto	Nc1ccncc1S	Nc1[c]cncc1S + [H]	474
amino	Nc1ccncc1N	Nc1[c]cncc1N + [H]	474
bromo	Nc1ccncc1Br	Nc1[c]cncc1Br + [H]	475
acetoxy	CC(=O)Oc1cnccc1N	CC(=O)Oc1cnc[c]c1N + [H]	475
ethyl	CCc1cnccc1N	CCc1cnc[c]c1N + [H]	475
cyclopropyl	Nc1ccncc1C1CC1	Nc1[c]cncc1C1CC1 + [H]	475
methyl	Cc1cnccc1N	Cc1cnc[c]c1N + [H]	475
methoxy	COc1cnccc1N	COc1cnc[c]c1N + [H]	475
phenyl	Nc1ccncc1-c1ccccc1	Nc1[c]cncc1-c1ccccc1 + [H]	475
benzyl	Nc1ccncc1Cc1ccccc1	Nc1[c]cncc1Cc1ccccc1 + [H]	475
aminomethyl	NCc1cnccc1N	NCc1cnc[c]c1N + [H]	475
chloro	Nc1ccncc1Cl	Nc1[c]cncc1Cl + [H]	475
acetamido	CC(=O)Nc1cnccc1N	CC(=O)Nc1cnc[c]c1N + [H]	475
vinyl	C=Cc1cnccc1N	C=Cc1cnc[c]c1N + [H]	475
hydroxy	Nc1ccncc1O	Nc1[c]cncc1O + [H]	475
fluoro	Nc1ccncc1F	Nc1[c]cncc1F + [H]	475
hydroxymethyl	Nc1ccncc1CO	Nc1[c]cncc1CO + [H]	476
H	Nc1ccncc1	Nc1[c]cncc1 + [H]	476
acetyl	CC(=O)c1cnccc1N	CC(=O)c1cnc[c]c1N + [H]	476
ethynyl	C#Cc1cnccc1N	C#Cc1cnc[c]c1N + [H]	477
carbamoyl	NC(=O)c1cnccc1N	NC(=O)c1cnc[c]c1N + [H]	477
methoxycarbonyl	COC(=O)c1cnccc1N	COC(=O)c1cnc[c]c1N + [H]	477
methylsulfonyl	CS(=O)(=O)c1cnccc1N	CS(=O)(=O)c1cnc[c]c1N + [H]	477
carboxy	Nc1ccncc1C(=O)O	Nc1[c]cncc1C(=O)O + [H]	477
nitro	Nc1ccncc1[N+](=O)[O-]	Nc1[c]cncc1[N+](=O)[O-] + [H]	477
formyl	Nc1ccncc1C=O	Nc1[c]cncc1C=O + [H]	478
trifluoromethyl	Nc1ccncc1C(F)(F)F	Nc1[c]cncc1C(F)(F)F + [H]	478
cyano	N#Cc1cnccc1N	N#Cc1cnc[c]c1N + [H]	479